**Computed bond lengths and angles (gas phase, atoms numbered as in the SMILES, hydrogens last)**

O=C1N[C@H](O)[C@H]1OC(F)(F)F

| bond | length (Å) |
| --- | --- |
| O1=C2 | 1.196 |
| C2-N3 | 1.373 |
| N3-C4 | 1.459 |
| C4-O5 | 1.386 |
| C4-C6 | 1.556 |
| C6-O7 | 1.411 |
| O7-C8 | 1.347 |
| C8-F9 | 1.336 |
| C8-F10 | 1.316 |
| C8-F11 | 1.335 |
| C6-C2 | 1.541 |

| angle | value (degrees) |
| --- | --- |
| O1-C2-N3 | 133.8 |
| O1-C2-C6 | 135.6 |
| N3-C2-C6 | 90.5 |
| C2-N3-C4 | 96.1 |
| N3-C4-O5 | 115.6 |
| N3-C4-C6 | 86.9 |
| O5-C4-C6 | 119.1 |
| C4-C6-O7 | 117.4 |
| C4-C6-C2 | 85.7 |
| O7-C6-C2 | 111.5 |
| C6-O7-C8 | 114.9 |
| O7-C8-F9 | 112.0 |
| O7-C8-F10 | 108.1 |
| O7-C8-F11 | 112.2 |

C[C@H](CC1CC1)C[N+](=O)[O-]

| bond | length (Å) |
| --- | --- |
| C1-C2 | 1.523 |
| C2-C3 | 1.529 |
| C3-C4 | 1.506 |
| C4-C5 | 1.505 |
| C5-C6 | 1.504 |
| C2-C7 | 1.522 |
| C7-N8 | 1.492 |
| N8=O9 | 1.222 |
| N8-O10 | 1.222 |
| C6-C4 | 1.500 |

| angle | value (degrees) |
| --- | --- |
| C1-C2-C3 | 110.7 |
| C1-C2-C7 | 111.1 |
| C3-C2-C7 | 109.9 |
| C2-C3-C4 | 114.6 |
| C3-C4-C5 | 120.1 |
| C3-C4-C6 | 119.0 |
| C5-C4-C6 | 60.0 |
| C4-C5-C6 | 59.8 |
| C5-C6-C4 | 60.1 |
| C2-C7-N8 | 110.0 |
| C7-N8-O9 | 116.8 |
| C7-N8-O10 | 118.0 |
| O9-N8-O10 | 125.1 |

C=CC[C@](O)(CC(F)F)OC

| bond | length (Å) |
| --- | --- |
| C1=C2 | 1.332 |
| C2-C3 | 1.497 |
| C3-C4 | 1.528 |
| C4-O5 | 1.410 |
| C4-C6 | 1.526 |
| C6-C7 | 1.506 |
| C7-F8 | 1.362 |
| C7-F9 | 1.363 |
| C4-O10 | 1.412 |
| O10-C11 | 1.420 |

| angle | value (degrees) |
| --- | --- |
| C1-C2-C3 | 123.8 |
| C2-C3-C4 | 113.2 |
| C3-C4-O5 | 105.3 |
| C3-C4-C6 | 114.3 |
| C3-C4-O10 | 112.5 |
| O5-C4-C6 | 109.7 |
| O5-C4-O10 | 110.7 |
| C6-C4-O10 | 104.5 |
| C4-C6-C7 | 115.0 |
| C6-C7-F8 | 108.9 |
| C6-C7-F9 | 111.0 |
| F8-C7-F9 | 106.5 |
| C4-O10-C11 | 115.9 |

CO[C@H]1CC[C@H](C(N)=O)[C@H](NO)C1

| bond | length (Å) |
| --- | --- |
| C1-O2 | 1.410 |
| O2-C3 | 1.418 |
| C3-C4 | 1.522 |
| C4-C5 | 1.525 |
| C5-C6 | 1.525 |
| C6-C7 | 1.519 |
| C7-N8 | 1.358 |
| C7=O9 | 1.220 |
| C6-C10 | 1.542 |
| C10-N11 | 1.462 |
| N11-O12 | 1.434 |
| C10-C13 | 1.526 |
| C13-C3 | 1.519 |

| angle | value (degrees) |
| --- | --- |
| C1-O2-C3 | 113.2 |
| O2-C3-C4 | 112.6 |
| O2-C3-C13 | 106.2 |
| C4-C3-C13 | 110.3 |
| C3-C4-C5 | 110.8 |
| C4-C5-C6 | 111.1 |
| C5-C6-C7 | 110.7 |
| C5-C6-C10 | 111.0 |
| C7-C6-C10 | 111.5 |
| C6-C7-N8 | 115.3 |
| C6-C7-O9 | 122.9 |
| N8-C7-O9 | 121.8 |
| C6-C10-N11 | 110.6 |
| C6-C10-C13 | 109.6 |

CO[C@H]1CC[C@@H](C(N)=O)[C@H](NO)C1

| bond | length (Å) |
| --- | --- |
| C1-O2 | 1.409 |
| O2-C3 | 1.421 |
| C3-C4 | 1.519 |
| C4-C5 | 1.524 |
| C5-C6 | 1.536 |
| C6-C7 | 1.516 |
| C7-N8 | 1.359 |
| C7=O9 | 1.220 |
| C6-C10 | 1.531 |
| C10-N11 | 1.459 |
| N11-O12 | 1.446 |
| C10-C13 | 1.521 |
| C13-C3 | 1.525 |

| angle | value (degrees) |
| --- | --- |
| C1-O2-C3 | 113.7 |
| O2-C3-C4 | 106.2 |
| O2-C3-C13 | 112.4 |
| C4-C3-C13 | 110.5 |
| C3-C4-C5 | 111.2 |
| C4-C5-C6 | 110.9 |
| C5-C6-C7 | 109.9 |
| C5-C6-C10 | 110.0 |
| C7-C6-C10 | 110.9 |
| C6-C7-N8 | 115.2 |
| C6-C7-O9 | 122.9 |
| N8-C7-O9 | 121.9 |
| C6-C10-N11 | 114.5 |
| C6-C10-C13 | 110.2 |

CO[C@H]1CC[C@@H](C(N)=O)[C@@H](NO)C1

| bond | length (Å) |
| --- | --- |
| C1-O2 | 1.409 |
| O2-C3 | 1.416 |
| C3-C4 | 1.521 |
| C4-C5 | 1.528 |
| C5-C6 | 1.530 |
| C6-C7 | 1.524 |
| C7-N8 | 1.362 |
| C7=O9 | 1.218 |
| C6-C10 | 1.545 |
| C10-N11 | 1.459 |
| N11-O12 | 1.444 |
| C10-C13 | 1.521 |
| C13-C3 | 1.517 |

| angle | value (degrees) |
| --- | --- |
| C1-O2-C3 | 113.5 |
| O2-C3-C4 | 112.9 |
| O2-C3-C13 | 106.4 |
| C4-C3-C13 | 110.7 |
| C3-C4-C5 | 111.3 |
| C4-C5-C6 | 113.6 |
| C5-C6-C7 | 111.7 |
| C5-C6-C10 | 108.8 |
| C7-C6-C10 | 113.4 |
| C6-C7-N8 | 114.6 |
| C6-C7-O9 | 123.7 |
| N8-C7-O9 | 121.7 |
| C6-C10-N11 | 116.4 |
| C6-C10-C13 | 111.4 |